Tautomeric equilibria, computed (gas phase, 298.15 K, ±0.02 to 0.04 eV):

tautomer A,tautomer B,ΔH (A to B) (eV),ΔG (A to B) (eV)
C=Cc1snnc1OC=CCC(=O)C12OCCCCC1CCCS2,C=Cc1snnc1OC=CC=C(O)C12OCCCCC1CCCS2,0.483,0.464
CC(=O)Nc1cc(N)cc(C2CC2)c1,CC(O)=Nc1cc(N)cc(C2CC2)c1,0.454,0.474
CC(=O)Nc1cc(N)cc(C2CC2)c1,C=C(O)Nc1cc(N)cc(C2CC2)c1,1.060,1.081
Oc1ccccc1C1CC1,O=C1CC=CC=C1C1CC1,0.806,0.780